## Geometry and vibrations of O=Cc1ccccc1C(O)(O)C1(/C=N/O)CCC1, C13H15NO4, computed (isolated molecules, Å, at the energy minimum)

Frequencies (harmonic, cm-1): 35, 53, 66, 84, 108, 131, 179, 199, 214, 229, 247, 264, 288, 296, 301, 337, 368, 377, 419, 425, 446, 472, 487, 523, 544, 610, 647, 663, 673, 731, 738, 756, 772, 802, 847, 880, 900, 910, 947, 948, 964, 971, 982, 989, 1016, 1023, 1045, 1070, 1074, 1105, 1130, 1151, 1169, 1184, 1206, 1210, 1214, 1226, 1263, 1276, 1280, 1295, 1298, 1313, 1329, 1375, 1441, 1449, 1462, 1475, 1479, 1486, 1510, 1516, 1613, 1644, 1690, 1734, 2983, 3073, 3080, 3090, 3122, 3127, 3150, 3156, 3174, 3191, 3211, 3232, 3499, 3819, 3841
Zero-point energy: 695.7 kJ/mol
Entropy at 298.15 K (vibrations below 60 cm^-1 counted as 60): 535.9 J/(mol K)
Rotational constants (GHz): 0.559, 0.411, 0.346

33
O=Cc1ccccc1C(O)(O)C1(/C=N/O)CCC1
H 0.509 2.334 -0.312
H -3.208 -1.795 -0.161
O 1.014 -2.173 -0.437
C -0.807 0.424 3.214
H 3.200 2.298 -1.544
N -1.133 1.058 -1.682
C 0.997 0.220 -0.929
H -0.368 -0.683 -2.445
H 1.706 2.303 -2.500
C -0.239 0.155 -1.763
C -1.516 -1.016 0.934
C 2.239 1.812 -1.687
O 2.227 -0.800 0.818
O -2.208 0.760 -2.539
H 0.115 -2.406 -0.735
C 2.246 0.277 -1.851
H -0.509 0.981 4.091
H -2.895 0.375 3.729
C 1.002 -0.900 0.137
H -3.508 -0.894 1.702
H 2.469 -1.707 1.024
H -2.773 1.529 -2.434
O -1.534 -2.460 -1.016
H 2.128 -0.130 -2.853
H 1.187 0.327 2.443
C 1.341 1.649 -0.441
C 0.157 0.054 2.280
H 1.936 1.602 0.468
C -2.108 -1.807 -0.165
C -0.157 -0.666 1.129
C -2.136 0.089 3.016
H 3.099 -0.186 -1.363
C -2.474 -0.623 1.876